**Electron affinities of radicals, calculated (isolated molecules, 298.15 K, ±2 kJ/mol)**

radical: anion, electron affinity (kJ/mol)
CSC1C[N]CNC1F: CSC1C[N-]CNC1F, 144.8